**Computed deprotonation enthalpies (gas phase, 298.15 K, ±0.018 eV)**

CN=C(C)CO:

ion formed	atom	deprotonation enthalpy (eV)
CN=C(C)C[O-]	O	16.171

CN=C(C)N:

ion formed	atom	deprotonation enthalpy (eV)
CN=C(C)[NH-]	N	15.867

CN=C(C)NC(C)=O:

ion formed	atom	deprotonation enthalpy (eV)
CN=C(C)[N-]C(C)=O	N	15.075
[CH2-]C(=O)NC(C)=NC	C	15.792

CN=C(C)S:

ion formed	atom	deprotonation enthalpy (eV)
CN=C(C)[S-]	S	14.656

CN=C(C)S(C)(=O)=O:

ion formed	atom	deprotonation enthalpy (eV)
[CH2-]S(=O)(=O)C(C)=NC	C	15.661